Relaxed molecules, calculated positions (Å). Atoms in no particular order

atom	x (Å)	y (Å)	z (Å)
C1	-1.056	0.533	-0.455
C2	-0.307	-2.050	0.240
H3	-0.102	1.217	2.648
H4	-1.346	1.540	-0.728
Br5	0.981	3.847	-0.579
H6	-1.943	-0.356	-2.197
C7	1.536	1.847	1.419
C8	-1.315	-2.961	-1.860
H9	2.965	2.465	-0.085
H10	1.639	1.468	-0.717
H11	-0.559	2.344	1.380
F12	-2.442	-2.763	-2.552
H13	2.158	0.987	1.687
C14	-1.390	-0.530	-1.287
H15	0.562	-1.164	1.981
C16	1.910	2.233	0.005
F17	-0.336	-3.139	-2.761
C18	0.020	-0.982	1.062
F19	-1.448	-4.118	-1.203
H20	-0.026	-3.057	0.513
C21	0.062	1.476	1.601
C22	-1.013	-1.820	-0.937
C23	-0.346	0.323	0.726
H24	1.796	2.659	2.099

Bonds of each atom but hydrogen, with their lengths:
C1: H4 1.083, C14 1.391, C23 1.394
C2: C18 1.387, H20 1.081, C22 1.392
Br5: C16 1.952
C7: H13 1.095, C16 1.513, C21 1.531, H24 1.091
C8: F12 1.337, F17 1.342, F19 1.337, C22 1.498
F12: C8 1.337
C14: C1 1.391, H6 1.079, C22 1.389
C16: Br5 1.952, C7 1.513, H9 1.084, H10 1.086
F17: C8 1.342
C18: C2 1.387, H15 1.082, C23 1.396
F19: C8 1.337
C21: H3 1.091, C7 1.531, H11 1.090, C23 1.504
C22: C2 1.392, C8 1.498, C14 1.389
C23: C1 1.394, C18 1.396, C21 1.504

Aromatic bonds: C1:C14, C1:C23, C2:C18, C2:C22, C14:C22, C18:C23

SMILES: FC(F)(F)c1ccc(CCCBr)cc1

Atoms in the order of the SMILES: F19, C8, F17, F12, C22, C14, C1, C23, C21, C7, C16, Br5, C18, C2

---

atom	x (Å)	y (Å)	z (Å)
H1	-1.603	-0.072	0.526
Br2	2.334	-2.418	0.903
C3	-0.745	0.319	-0.007
O4	-0.147	-1.738	-0.988
H5	-0.387	1.294	-1.956
H6	1.261	-0.338	1.729
H7	-0.986	2.331	0.910
C8	-0.387	1.761	0.217
H9	0.093	-1.689	1.671
H10	0.663	2.021	0.203
H11	-2.040	1.606	-1.262
H12	1.187	-0.174	-0.741
H13	0.541	-2.410	-1.044
C14	-1.014	1.330	-1.079
C15	0.868	-1.154	1.131
C16	0.362	-0.671	-0.214

Bonds of each atom but hydrogen, with their lengths:
Br2: C15 1.949
C3: H1 1.083, C8 1.503, C14 1.498, C16 1.499
O4: H13 0.963, C16 1.413
C8: C3 1.503, H7 1.079, H10 1.082, C14 1.503
C14: C3 1.498, H5 1.079, C8 1.503, H11 1.078
C15: Br2 1.949, H6 1.085, H9 1.086, C16 1.516
C16: C3 1.499, O4 1.413, H12 1.098, C15 1.516

SMILES: O[C@H](CBr)C1CC1

Atoms in the order of the SMILES: O4, C16, C15, Br2, C3, C14, C8

---

atom	x (Å)	y (Å)	z (Å)
C1	2.090	0.353	0.215
C2	-1.144	-1.404	0.605
C3	-0.017	0.178	-1.055
C4	1.895	1.249	-2.024
O5	-0.708	-1.443	-2.640
H6	-0.620	0.751	-1.758
C7	-1.881	-1.594	1.772
H8	2.375	0.396	-2.519
H9	-0.833	-2.265	0.030
H10	-2.132	-2.598	2.083
H11	2.683	-0.497	-0.129
H12	1.197	1.711	-2.721
H13	-2.857	-0.657	3.435
H14	2.663	1.977	-1.772
O15	1.161	-1.817	-1.605
C16	-2.286	-0.505	2.531
H17	2.759	1.161	0.507
C18	-0.812	-0.119	0.195
H19	-2.271	1.636	2.704
C20	-1.956	0.783	2.120
H21	1.516	0.050	1.087
H22	-0.955	1.973	0.639
N23	1.192	0.861	-0.814
N24	0.165	-1.152	-1.839
C25	-1.224	0.975	0.957

Bonds of each atom but hydrogen, with their lengths:
C1: H11 1.092, H17 1.089, H21 1.087, N23 1.457
C2: C7 1.393, H9 1.081, C18 1.389
C3: H6 1.089, C18 1.511, N23 1.409, N24 1.555
C4: H8 1.097, H12 1.089, H14 1.088, N23 1.452
O5: N24 1.220
C7: C2 1.393, H10 1.081, C16 1.388
O15: N24 1.220
C16: C7 1.388, H13 1.080, C20 1.392
C18: C2 1.389, C3 1.511, C25 1.395
C20: C16 1.392, H19 1.081, C25 1.388
N23: C1 1.457, C3 1.409, C4 1.452
N24: C3 1.555, O5 1.220, O15 1.220
C25: C18 1.395, C20 1.388, H22 1.081

Double bond: O15=N24
Aromatic bonds: C2:C7, C2:C18, C7:C16, C16:C20, C18:C25, C20:C25

SMILES: CN(C)[C@H](c1ccccc1)[N+](=O)[O-]

Atoms in the order of the SMILES: C1, N23, C4, C3, C18, C2, C7, C16, C20, C25, N24, O15, O5